Relaxed molecules, computed positions (Å). Atoms in the order of the SMILES, hydrogens last

**[SiH3]/C=C\c1cccc([C@H]2CO2)c1**

atom,x (Å),y (Å),z (Å)
Si1,1.38,-2.27,-1.31
C2,-0.07,-2.93,-0.35
C3,-0.85,-2.28,0.54
C4,-0.78,-0.85,0.86
C5,-1.03,-0.42,2.17
C6,-0.95,0.92,2.51
C7,-0.63,1.86,1.54
C8,-0.40,1.46,0.23
C9,-0.05,2.47,-0.81
C10,1.07,2.25,-1.74
O11,-0.29,2.12,-2.17
C12,-0.49,0.11,-0.11
H13,2.10,-1.23,-0.55
H14,2.29,-3.41,-1.57
H15,0.98,-1.70,-2.61
H16,-0.27,-3.99,-0.46
H17,-1.58,-2.84,1.10
H18,-1.29,-1.16,2.92
H19,-1.13,1.23,3.53
H20,-0.57,2.91,1.80
H21,-0.30,3.50,-0.56
H22,1.62,1.32,-1.67
H23,1.60,3.10,-2.15
H24,-0.37,-0.17,-1.15

Bonds of each atom but hydrogen, with their lengths:
Si1: C2 1.86, H13 1.48, H14 1.48, H15 1.47
C2: Si1 1.86, C3 1.35, H16 1.08
C3: C2 1.35, C4 1.47, H17 1.08
C4: C3 1.47, C5 1.40, C12 1.40
C5: C4 1.40, C6 1.38, H18 1.09
C6: C5 1.38, C7 1.39, H19 1.08
C7: C6 1.39, C8 1.39, H20 1.08
C8: C7 1.39, C9 1.49, C12 1.40
C9: C8 1.49, C10 1.47, O11 1.42, H21 1.09
C10: C9 1.47, O11 1.43, H22 1.08, H23 1.08
O11: C9 1.42, C10 1.43
C12: C4 1.40, C8 1.40, H24 1.08

Angles: Si1–C2–C3 128°, C2–C3–C4 126°, C3–C4–C5 120°, C3–C4–C12 122°, C5–C4–C12 118°, C4–C5–C6 121°, C5–C6–C7 120°, C6–C7–C8 120°, C7–C8–C9 120°, C7–C8–C12 120°, C9–C8–C12 120°, C8–C9–C10 121°, C8–C9–O11 117°, C10–C9–O11 59°, C9–C10–O11 59°, C9–O11–C10 62°, C4–C12–C8 121°

**N[SiH2]C[N+](=O)[O-]**

atom,x (Å),y (Å),z (Å)
N1,1.78,-0.87,0.03
Si2,0.34,-0.56,0.88
C3,-0.71,0.87,0.19
N4,-1.29,0.48,-1.11
O5,-0.54,0.47,-2.07
O6,-2.46,0.14,-1.13
H7,2.60,-0.31,0.20
H8,1.75,-1.17,-0.93
H9,0.69,-0.16,2.25
H10,-0.53,-1.74,0.83
H11,-0.09,1.75,0.01
H12,-1.54,1.11,0.85

Bonds of each atom but hydrogen, with their lengths:
N1: Si2 1.70, H7 1.01, H8 1.01
Si2: N1 1.70, C3 1.90, H9 1.47, H10 1.47
C3: Si2 1.90, N4 1.48, H11 1.09, H12 1.09
N4: C3 1.48, O5 1.22, O6 1.22
O5: N4 1.22
O6: N4 1.22

Angles: N1–Si2–C3 115°, Si2–C3–N4 110°, C3–N4–O5 117°, C3–N4–O6 118°, O5–N4–O6 125°

**FC(F)(F)O[C@@H]1C=C[C@@H](c2cccs2)C=C1**

atom,x (Å),y (Å),z (Å)
F1,-2.40,1.57,-3.69
C2,-2.63,0.27,-3.45
F3,-2.83,-0.33,-4.61
F4,-3.77,0.22,-2.75
O5,-1.61,-0.32,-2.83
C6,-1.27,0.23,-1.52
C7,0.13,0.75,-1.59
C8,1.10,0.32,-0.79
C9,0.91,-0.71,0.28
C10,1.31,-0.19,1.63
C11,2.31,-0.64,2.45
C12,2.40,0.09,3.67
C13,1.48,1.08,3.75
S14,0.49,1.15,2.35
C15,-0.48,-1.27,0.30
C16,-1.46,-0.84,-0.50
H17,-1.96,1.05,-1.32
H18,0.32,1.50,-2.35
H19,2.10,0.74,-0.88
H20,1.60,-1.54,0.08
H21,2.94,-1.48,2.19
H22,3.12,-0.12,4.45
H23,1.32,1.79,4.55
H24,-0.68,-2.04,1.03
H25,-2.45,-1.28,-0.44

Bonds of each atom but hydrogen, with their lengths:
F1: C2 1.34
C2: F1 1.34, F3 1.32, F4 1.34, O5 1.33
F3: C2 1.32
F4: C2 1.34
O5: C2 1.33, C6 1.46
C6: O5 1.46, C7 1.50, C16 1.49, H17 1.09
C7: C6 1.50, C8 1.33, H18 1.08
C8: C7 1.33, C9 1.50, H19 1.09
C9: C8 1.50, C10 1.50, C15 1.50, H20 1.10
C10: C9 1.50, C11 1.37, S14 1.73
C11: C10 1.37, C12 1.42, H21 1.08
C12: C11 1.42, C13 1.35, H22 1.08
C13: C12 1.35, S14 1.72, H23 1.08
S14: C10 1.73, C13 1.72
C15: C9 1.50, C16 1.34, H24 1.08
C16: C6 1.49, C15 1.34, H25 1.09

Angles: F1–C2–F3 108°, F1–C2–F4 106°, F1–C2–O5 112°, F3–C2–F4 108°, F3–C2–O5 109°, F4–C2–O5 113°, C2–O5–C6 115°, O5–C6–C7 108°, O5–C6–C16 108°, C7–C6–C16 114°, C6–C7–C8 123°, C7–C8–C9 124°, C8–C9–C10 112°, C8–C9–C15 113°, C10–C9–C15 111°, C9–C10–C11 128°, C9–C10–S14 121°, C11–C10–S14 111°, C10–C11–C12 113°, C11–C12–C13 112°, C12–C13–S14 112°, C10–S14–C13 92°, C9–C15–C16 124°, C6–C16–C15 123°

**C#CC/C=C/B(O)O**

atom,x (Å),y (Å),z (Å)
C1,1.32,-1.18,3.23
C2,1.42,-0.48,2.25
C3,1.50,0.36,1.06
C4,0.21,0.38,0.29
C5,0.10,0.08,-1.01
B6,-1.26,0.13,-1.76
O7,-1.26,-0.22,-3.09
O8,-2.37,0.52,-1.07
H9,1.24,-1.79,4.10
H10,1.75,1.38,1.37
H11,2.31,0.01,0.42
H12,-0.67,0.67,0.85
H13,0.99,-0.22,-1.55
H14,-2.12,-0.17,-3.51
H15,-3.18,0.53,-1.58

Bonds of each atom but hydrogen, with their lengths:
C1: C2 1.21, H9 1.07
C2: C1 1.21, C3 1.46
C3: C2 1.46, C4 1.50, H10 1.09, H11 1.09
C4: C3 1.50, C5 1.34, H12 1.08
C5: C4 1.34, B6 1.55, H13 1.08
B6: C5 1.55, O7 1.38, O8 1.36
O7: B6 1.38, H14 0.96
O8: B6 1.36, H15 0.96

Angles: C1–C2–C3 178°, C2–C3–C4 112°, C3–C4–C5 124°, C4–C5–B6 122°, C5–B6–O7 117°, C5–B6–O8 119°, O7–B6–O8 124°